Enthalpies of homolysis, calculated (gas phase, 298.15 K, ±0.02 eV)

**CC(=O)Nc1nc(Br)co1**

bond: radicals formed | enthalpy of homolysis (eV)
C-C: methyl radical, [CH3] + O=[C]Nc1nc(Br)co1 | 3.935
C-N: acetyl radical, C[C]=O + [NH]c1nc(Br)co1 | 3.354
C-N: CC([NH])=O + Brc1co[c]n1 | 5.149
C-Br: CC(=O)Nc1n[c]co1 + bromine atom, [Br] | 3.707
C-H: [CH2]C(=O)Nc1nc(Br)co1 + hydrogen atom, [H] | 4.250
N-H: CC(=O)[N]c1nc(Br)co1 + hydrogen atom, [H] | 4.056
C-H: CC(=O)Nc1nc(Br)[c]o1 + hydrogen atom, [H] | 5.377

**CSCC=Cc1cccc(S)c1**

C-S: methyl radical, [CH3] + [S]CC=Cc1cccc(S)c1 | 3.254
C-S: C[S] + [CH2]C=Cc1cccc(S)c1 | 2.393
C-C: [CH2]SC + [CH]=Cc1cccc(S)c1 | 4.101
C-C: [CH]=CCSC + Sc1c[c]ccc1 | 5.078
C-S: CSCC=Cc1c[c]ccc1 + sulfanyl radical, [SH] | 3.800
C-H: [CH2]SCC=Cc1cccc(S)c1 + hydrogen atom, [H] | 4.081
C-H: CS[CH]C=Cc1cccc(S)c1 + hydrogen atom, [H] | 3.422
C-H: CSC[C]=Cc1cccc(S)c1 + hydrogen atom, [H] | 4.737
C-H: CSCC=[C]c1cccc(S)c1 + hydrogen atom, [H] | 4.519
C-H: CSCC=Cc1[c]ccc(S)c1 + hydrogen atom, [H] | 4.893
C-H: CSCC=Cc1c[c]cc(S)c1 + hydrogen atom, [H] | 4.880
C-H: CSCC=Cc1cc[c]c(S)c1 + hydrogen atom, [H] | 4.909
S-H: CSCC=Cc1cccc([S])c1 + hydrogen atom, [H] | 3.486
C-H: CSCC=Cc1[c]c(S)ccc1 + hydrogen atom, [H] | 4.868